Electron affinities of radicals, calculated (gas phase, 298.15 K, machine-learned potential, ±0.02 eV)

| radical | anion | electron affinity (eV) |
| --- | --- | --- |
| C=CCO[CH]C#N | C=CCO[CH-]C#N | 1.288 |
| C=CCO[CH]C(=O)OC | C=CCO[CH-]C(=O)OC | 1.405 |